## Enthalpies of isomers (calculated, gas phase, 298.15 K)

### C6H10O3 (±0.8 kJ/mol)

isomer: relative enthalpy (kJ/mol)
- CO/C=C(\C)OC(C)=O: 2.4
- CO/C=C(/C)OC(C)=O: 0.0

### C9H10O2 (±0.9 kJ/mol)

- C#C/C=C(\C(=O)OC)C1CC1: 10.5
- C#C/C=C(/C(=O)OC)C1CC1: 0.0

### C17H23FO (±3 kJ/mol)

- Fc1cccc(OC[C@]23CCCCC[C@H]2CCC3)c1: 17.7
- CC(C)c1cccc(F)c1C(=O)C1CCCCCC1: 0.0

### C7H10ClNO3 (±0.9 kJ/mol)

- C[C@H](CO)[C@H]1O[C@@H](C#N)O[C@H]1Cl: 4.1
- C[C@H](CO)[C@H]1O[C@H](C#N)O[C@@H]1Cl: 3.2
- C[C@H](CO)[C@@H]1O[C@H](C#N)O[C@H]1Cl: 1.0
- C[C@H](CO)[C@H]1O[C@H](C#N)O[C@H]1Cl: 0.0

### C8H13F3N2O (±1 kJ/mol)

- N[C@]1(C(F)(F)F)CCCC[C@H]1/C=N\O: 6.3
- N[C@]1(C(F)(F)F)CCCC[C@H]1/C=N/O: 4.7
- N[C@]1(C(F)(F)F)CCCC[C@@H]1/C=N\O: 2.9
- N[C@]1(C(F)(F)F)CCCC[C@@H]1/C=N/O: 0.0

### C6H10BrNO (±0.8 kJ/mol)

- NC(=O)[C@H]1CC[C@@H](Br)C1: 3.5
- NC(=O)[C@H]1CC[C@H](Br)C1: 0.0

### C6H7F3O2S (±0.9 kJ/mol)

- C=C(/C=C\S(C)(=O)=O)C(F)(F)F: 21.0
- C=C(/C=C/S(C)(=O)=O)C(F)(F)F: 0.0

### C11H16BrN3O4S2 (±4 kJ/mol)

- COC(=O)[C@H]1CCC[C@H](NS(=O)(=O)c2nnc(Br)s2)CC1: 14.7
- C[C@]1(S(C)(=O)=O)C[C@H](SCc2n[nH]nc2C=O)[C@@H](O)[C@@H]1Br: 0.0